Enthalpies of homolysis of CC(O)(Cl)C#N, calculated (gas phase, 298.15 K, machine-learned potential, ±0.018 eV)

bond: radicals formed; enthalpy of homolysis (eV)
C-C: [CH3] + N#C[C](O)Cl; 3.597
C-O: C[C](Cl)C#N + [OH]; 3.713
C-Cl: C[C](O)C#N + [Cl]; 3.008
C-C: C[C](O)Cl + [C]#N; 4.675
C-H: [CH2]C(O)(Cl)C#N + [H]; 4.498
O-H: CC([O])(Cl)C#N + [H]; 4.791